**Electron affinities of radicals, computed (isolated molecules, 298.15 K, ±0.6 kcal/mol)**

radical: anion; electron affinity (kcal/mol)
[CH2]C(=O)NC1CCCC1C: [CH2-]C(=O)NC1CCCC1C; 35.1
CC(=O)[N]C1CCCC1C: CC(=O)[N-]C1CCCC1C; 62.0
N#C[C]1CC([N+](=O)[O-])CO1: N#C[C-]1CC([N+](=O)[O-])CO1; 39.7
CC#CCO[O]: CC#CCO[O-]; 31.9
[CH2]C(=O)Nc1cc(NC(C)=O)on1: [CH2-]C(=O)Nc1cc(NC(C)=O)on1; 53.7
CC(=O)[N]c1cc(NC(C)=O)on1: CC(=O)[N-]c1cc(NC(C)=O)on1; 75.2
CC(=O)[N]c1cc(NC(C)=O)no1: CC(=O)[N-]c1cc(NC(C)=O)no1; 75.6
[CH2]C(=O)Nc1cc(NC(C)=O)no1: [CH2-]C(=O)Nc1cc(NC(C)=O)no1; 56.5
OCC[N]C(=S)Nc1ccccc1: OCC[N-]C(=S)Nc1ccccc1; 78.8
OCCNC(=S)[N]c1ccccc1: OCCNC(=S)[N-]c1ccccc1; 67.4